## Conformers (computed, isolated molecules, atoms numbered as in the SMILES, hydrogens last, ±0.004 eV)

### CCOC(=O)OCc1ccncc1

| conformer | shape | energy above the lowest (eV) |
| --- | --- | --- |
| 1 | C1-C2-O3-C4 81°; C2-O3-C4-O5 2°; O3-C4-O6-C7 177°; C4-O6-C7-C8 -82°; O6-C7-C8-C9 -78° | 0.000 |
| 2 | C1-C2-O3-C4 178°; C2-O3-C4-O5 0°; O3-C4-O6-C7 176°; C4-O6-C7-C8 -82°; O6-C7-C8-C9 -78° | 0.001 |
| 3 | C1-C2-O3-C4 -83°; C2-O3-C4-O5 -2°; O3-C4-O6-C7 176°; C4-O6-C7-C8 -83°; O6-C7-C8-C9 -79° | 0.004 |
| 4 | C1-C2-O3-C4 -82°; C2-O3-C4-O5 -2°; O3-C4-O6-C7 180°; C4-O6-C7-C8 171°; O6-C7-C8-C9 -12° | 0.016 |
| 5 | C1-C2-O3-C4 175°; C2-O3-C4-O5 0°; O3-C4-O6-C7 179°; C4-O6-C7-C8 174°; O6-C7-C8-C9 163° | 0.016 |

### CN(C)COC(=O)OCC(=O)O

| conformer | shape | energy above the lowest (eV) |
| --- | --- | --- |
| 1 | C1-N2-C4-O5 65°; N2-C4-O5-C6 -180°; C4-O5-C6-O7 2°; O5-C6-O8-C9 176°; C6-O8-C9-C10 -73° | 0.000 |
| 2 | C1-N2-C4-O5 65°; N2-C4-O5-C6 -180°; C4-O5-C6-O7 0°; O5-C6-O8-C9 178°; C6-O8-C9-C10 -71° | 0.036 |
| 3 | C1-N2-C4-O5 65°; N2-C4-O5-C6 180°; C4-O5-C6-O7 0°; O5-C6-O8-C9 -180°; C6-O8-C9-C10 -179° | 0.094 |
| 4 | C1-N2-C4-O5 -66°; N2-C4-O5-C6 176°; C4-O5-C6-O7 -175°; O5-C6-O8-C9 -174°; C6-O8-C9-C10 74° | 0.113 |

### CN(C)COC(=O)OCC(F)(F)F

| conformer | shape | energy above the lowest (eV) |
| --- | --- | --- |
| 1 | C1-N2-C4-O5 -62°; N2-C4-O5-C6 -100°; C4-O5-C6-O7 -2°; O5-C6-O8-C9 177°; C6-O8-C9-C10 -101° | 0.000 |
| 2 | C1-N2-C4-O5 -65°; N2-C4-O5-C6 -178°; C4-O5-C6-O7 0°; O5-C6-O8-C9 178°; C6-O8-C9-C10 -102° | 0.011 |
| 3 | C1-N2-C4-O5 158°; N2-C4-O5-C6 -81°; C4-O5-C6-O7 -10°; O5-C6-O8-C9 178°; C6-O8-C9-C10 178° | 0.122 |
| 4 | C1-N2-C4-O5 -66°; N2-C4-O5-C6 -177°; C4-O5-C6-O7 178°; O5-C6-O8-C9 176°; C6-O8-C9-C10 -105° | 0.133 |
| 5 | C1-N2-C4-O5 -66°; N2-C4-O5-C6 -180°; C4-O5-C6-O7 0°; O5-C6-O8-C9 0°; C6-O8-C9-C10 -180° | 0.163 |

### CN(C)COC(=O)OCCC(=O)O

| conformer | shape | energy above the lowest (eV) |
| --- | --- | --- |
| 1 | C1-N2-C4-O5 -65°; N2-C4-O5-C6 176°; C4-O5-C6-O7 0°; O5-C6-O8-C9 179°; C6-O8-C9-C10 -80° | 0.000 |
| 2 | C1-N2-C4-O5 -65°; N2-C4-O5-C6 -180°; C4-O5-C6-O7 1°; O5-C6-O8-C9 179°; C6-O8-C9-C10 -176° | 0.001 |
| 3 | C1-N2-C4-O5 -62°; N2-C4-O5-C6 -99°; C4-O5-C6-O7 -4°; O5-C6-O8-C9 -179°; C6-O8-C9-C10 177° | 0.011 |
| 4 | C1-N2-C4-O5 -63°; N2-C4-O5-C6 -145°; C4-O5-C6-O7 -1°; O5-C6-O8-C9 180°; C6-O8-C9-C10 -80° | 0.018 |
| 5 | C1-N2-C4-O5 -65°; N2-C4-O5-C6 176°; C4-O5-C6-O7 1°; O5-C6-O8-C9 179°; C6-O8-C9-C10 179° | 0.062 |

### CN(C)COC(=O)OCO

| conformer | shape | energy above the lowest (eV) |
| --- | --- | --- |
| 1 | C1-N2-C4-O5 -65°; N2-C4-O5-C6 172°; C4-O5-C6-O7 2°; O5-C6-O8-C9 -179°; C6-O8-C9-O10 -67°; hydrogen bond O10-H···O7 2.20 Å | 0.000 |
| 2 | C1-N2-C4-O5 66°; N2-C4-O5-C6 179°; C4-O5-C6-O7 -179°; O5-C6-O8-C9 179°; C6-O8-C9-O10 67°; hydrogen bond O10-H···O7 2.18 Å | 0.102 |
| 3 | C1-N2-C4-O5 -168°; N2-C4-O5-C6 180°; C4-O5-C6-O7 -4°; O5-C6-O8-C9 178°; C6-O8-C9-O10 67°; hydrogen bond O10-H···O7 2.20 Å | 0.151 |
| 4 | C1-N2-C4-O5 65°; N2-C4-O5-C6 -178°; C4-O5-C6-O7 0°; O5-C6-O8-C9 179°; C6-O8-C9-O10 178° | 0.169 |
| 5 | C1-N2-C4-O5 65°; N2-C4-O5-C6 178°; C4-O5-C6-O7 -1°; O5-C6-O8-C9 -3°; C6-O8-C9-O10 71° | 0.188 |

### CN(C)COC(=O)OCS

| conformer | shape | energy above the lowest (eV) |
| --- | --- | --- |
| 1 | C1-N2-C4-O5 -65°; N2-C4-O5-C6 -177°; C4-O5-C6-O7 0°; O5-C6-O8-C9 -178°; C6-O8-C9-S10 77° | 0.000 |
| 2 | C1-N2-C4-O5 -65°; N2-C4-O5-C6 -171°; C4-O5-C6-O7 0°; O5-C6-O8-C9 -178°; C6-O8-C9-S10 -173° | 0.110 |
| 3 | C1-N2-C4-O5 -65°; N2-C4-O5-C6 179°; C4-O5-C6-O7 -178°; O5-C6-O8-C9 -178°; C6-O8-C9-S10 77° | 0.111 |
| 4 | C1-N2-C4-O5 70°; N2-C4-O5-C6 -180°; C4-O5-C6-O7 -2°; O5-C6-O8-C9 -178°; C6-O8-C9-S10 77° | 0.152 |
| 5 | C1-N2-C4-O5 -65°; N2-C4-O5-C6 -180°; C4-O5-C6-O7 1°; O5-C6-O8-C9 -3°; C6-O8-C9-S10 -79° | 0.163 |